# Calculated enthalpies of homolysis (isolated molecules, 298.15 K, some bonds left out, ±0.6 kcal/mol)

## C#CCC(O)=C[Si](C)(C)C

bond: radicals formed; enthalpy of homolysis (kcal/mol)
C-H: [C]#CCC(O)=C[Si](C)(C)C + [H]; 133.4
C-C: [C]#C + [CH2]C(O)=C[Si](C)(C)C; 111.4
C-O: C#CC[C]=C[Si](C)(C)C + [OH]; 109.6
C-Si: [CH]=C(O)CC#C + C[Si](C)C; 105.6
C-H: C#CCC(O)=[C][Si](C)(C)C + [H]; 105.1
C-H: C#CCC(O)=C[Si]([CH2])(C)C + [H]; 101.5
C-Si: C#CCC(O)=C[Si](C)C + [CH3]; 91.0
O-H: C#CCC([O])=C[Si](C)(C)C + [H]; 83.3
C-H: C#C[CH]C(O)=C[Si](C)(C)C + [H]; 79.2

## C#CCC=C(O)Cc1ccc(OC)cc1

C-H: [C]#CCC=C(O)Cc1ccc(OC)cc1 + [H]; 133.1
C-H: C#CCC=C(O)Cc1c[c]c(OC)cc1 + [H]; 112.5
C-H: C#CCC=C(O)Cc1[c]cc(OC)cc1 + [H]; 112.5
C-H: C#CC[C]=C(O)Cc1ccc(OC)cc1 + [H]; 112.4
C-O: C#CCC=[C]Cc1ccc(OC)cc1 + [OH]; 109.8
C-C: [C]#C + [CH2]C=C(O)Cc1ccc(OC)cc1; 108.8
C-O: C#CCC=C(O)Cc1cc[c]cc1 + C[O]; 101.7
C-H: C#CCC=C(O)Cc1ccc(O[CH2])cc1 + [H]; 97.5
C-C: C#C[CH2] + [CH]=C(O)Cc1ccc(OC)cc1; 91.1
C-C: C#CCC=C([CH2])O + COc1cc[c]cc1; 91.0
C-C: C#CCC=[C]O + [CH2]c1ccc(OC)cc1; 90.5
C-H: C#CCC=C(O)[CH]c1ccc(OC)cc1 + [H]; 82.4
O-H: C#CCC=C([O])Cc1ccc(OC)cc1 + [H]; 82.3
C-H: C#C[CH]C=C(O)Cc1ccc(OC)cc1 + [H]; 75.1
C-O: C#CCC=C(O)Cc1ccc([O])cc1 + [CH3]; 63.6